# Effects of one substituent, calculated (gas phase, 298.15 K, ±0.5 kcal/mol)

## Bond dissociation enthalpy

| substituent | molecule | product | bond dissociation enthalpy (kcal/mol) |
| --- | --- | --- | --- |
| tert-butyl | CC(C)(C)CCCCCF | CC(C)(C)CCCC[CH]F + [H] | 98.8 |
| carbamoyl | NC(=O)CCCCCF | NC(=O)CCCC[CH]F + [H] | 99.0 |
| carboxy | O=C(O)CCCCCF | O=C(O)CCCC[CH]F + [H] | 99.2 |
| methoxycarbonyl | COC(=O)CCCCCF | COC(=O)CCCC[CH]F + [H] | 99.3 |
| hydroxy | OCCCCCF | OCCCC[CH]F + [H] | 99.4 |
| ethyl | CCCCCCCF | CCCCCC[CH]F + [H] | 99.4 |
| aminomethyl | NCCCCCCF | NCCCCC[CH]F + [H] | 99.4 |
| bromo | FCCCCCBr | F[CH]CCCCBr + [H] | 99.5 |
| acetamido | CC(=O)NCCCCCF | CC(=O)NCCCC[CH]F + [H] | 99.5 |
| ethynyl | C#CCCCCCF | C#CCCCC[CH]F + [H] | 99.5 |
| chloro | FCCCCCCl | F[CH]CCCCCl + [H] | 99.5 |
| isopropyl | CC(C)CCCCCF | CC(C)CCCC[CH]F + [H] | 99.5 |
| cyclopropyl | FCCCCCC1CC1 | F[CH]CCCCC1CC1 + [H] | 99.5 |
| methyl | CCCCCCF | CCCCC[CH]F + [H] | 99.6 |
| benzyl | FCCCCCCc1ccccc1 | F[CH]CCCCCc1ccccc1 + [H] | 99.6 |
| vinyl | C=CCCCCCF | C=CCCCC[CH]F + [H] | 99.6 |
| mercapto | FCCCCCS | F[CH]CCCCS + [H] | 99.6 |
| nitro | O=[N+]([O-])CCCCCF | O=[N+]([O-])CCCC[CH]F + [H] | 99.6 |
| trifluoromethyl | FCCCCCC(F)(F)F | F[CH]CCCCC(F)(F)F + [H] | 99.7 |
| acetyl | CC(=O)CCCCCF | CC(=O)CCCC[CH]F + [H] | 99.7 |

| substituent | molecule | product | bond dissociation enthalpy (kcal/mol) |
| --- | --- | --- | --- |
| methyl | CC(=O)CCNC(=O)C(C)N | CC(=O)CCNC(=O)C(C)[NH] + [H] | 99.5 |
| H | CC(=O)CCNC(=O)CN | CC(=O)CCNC(=O)C[NH] + [H] | 99.8 |
| 4-fluorophenyl | CC(=O)CCNC(=O)C(N)c1ccc(F)cc1 | CC(=O)CCNC(=O)C([NH])c1ccc(F)cc1 + [H] | 100.6 |
| propynyl | CC#CC(N)C(=O)NCCC(C)=O | CC#CC([NH])C(=O)NCCC(C)=O + [H] | 100.8 |
| 2-furyl | CC(=O)CCNC(=O)C(N)c1ccco1 | CC(=O)CCNC(=O)C([NH])c1ccco1 + [H] | 100.8 |
| vinyl | C=CC(N)C(=O)NCCC(C)=O | C=CC([NH])C(=O)NCCC(C)=O + [H] | 100.8 |
| fluoro | CC(=O)CCNC(=O)C(N)F | CC(=O)CCNC(=O)C([NH])F + [H] | 101.9 |

## Proton affinity

| substituent | molecule | product | proton affinity (kcal/mol) |
| --- | --- | --- | --- |
| methylsulfonyl | CC(=O)Nc1cc(S(C)(=O)=O)no1 | CC(=O)Nc1cc(S(C)(=O)=O)[nH+]o1 | 204.8 |
| formyl | CC(=O)Nc1cc(C=O)no1 | CC(=O)Nc1cc(C=O)[nH+]o1 | 205.2 |
| bromo | CC(=O)Nc1cc(Br)no1 | CC(=O)Nc1cc(Br)[nH+]o1 | 208.0 |
| acetyl | CC(=O)Nc1cc(C(C)=O)no1 | CC(=O)Nc1cc(C(C)=O)[nH+]o1 | 209.4 |
| H | CC(=O)Nc1ccno1 | CC(=O)Nc1cc[nH+]o1 | 210.5 |
| ethynyl | C#Cc1cc(NC(C)=O)on1 | C#Cc1cc(NC(C)=O)o[nH+]1 | 211.4 |
| methoxycarbonyl | COC(=O)c1cc(NC(C)=O)on1 | COC(=O)c1cc(NC(C)=O)o[nH+]1 | 211.9 |
| hydroxy | CC(=O)Nc1cc(O)no1 | CC(=O)Nc1cc(O)[nH+]o1 | 212.0 |
| 4-fluorophenyl | CC(=O)Nc1cc(-c2ccc(F)cc2)no1 | CC(=O)Nc1cc(-c2ccc(F)cc2)[nH+]o1 | 216.1 |
| ethyl | CCc1cc(NC(C)=O)on1 | CCc1cc(NC(C)=O)o[nH+]1 | 216.7 |
| isopropyl | CC(=O)Nc1cc(C(C)C)no1 | CC(=O)Nc1cc(C(C)C)[nH+]o1 | 217.8 |
| dimethylphosphino | CC(=O)Nc1cc(P(C)C)no1 | CC(=O)Nc1cc(P(C)C)[nH+]o1 | 217.9 |
| acetoxy | CC(=O)Nc1cc(OC(C)=O)no1 | CC(=O)Nc1cc(OC(C)=O)[nH+]o1 | 218.5 |
| amino | CC(=O)Nc1cc(N)no1 | CC(=O)Nc1cc(N)[nH+]o1 | 220.2 |
| aminomethyl | CC(=O)Nc1cc(CN)no1 | CC(=O)Nc1cc(CN)[nH+]o1 | 221.2 |
| acetamido | CC(=O)Nc1cc(NC(C)=O)on1 | CC(=O)Nc1cc(NC(C)=O)o[nH+]1 | 223.0 |